Calculated dissociation curves (gas phase, molecules kept rigid in the shapes that they have in contact, zero with the same shapes far apart, machine-learned potential, ±0.004 eV)

C[N+](=O)[O-] and NC(N)=O, N···O:

| distance (Å) | interaction energy (eV) |
| --- | --- |
| 2.55 | -0.228 |
| 2.75 | -0.358 |
| 2.95 | -0.389 |
| 3.15 | -0.370 |
| 3.35 | -0.331 |
| 3.65 | -0.265 |
| 3.95 | -0.207 |
| 4.45 | -0.137 |
| 4.95 | -0.093 |
| 5.95 | -0.048 |
| 6.95 | -0.028 |
| 8.95 | -0.013 |

C#CCP and CN(C)C, P···N:

| distance (Å) | interaction energy (eV) |
| --- | --- |
| 2.98 | -0.108 |
| 3.18 | -0.185 |
| 3.38 | -0.203 |
| 3.58 | -0.193 |
| 3.78 | -0.171 |
| 4.08 | -0.134 |
| 4.38 | -0.101 |
| 4.88 | -0.060 |
| 5.38 | -0.036 |
| 6.38 | -0.013 |
| 7.38 | -0.006 |
| 9.38 | -0.001 |